# Proton affinities of NCC=CC(=O)CC=O (computed, isolated molecules, 298.15 K, ±2 kJ/mol)

| ion formed | atom | proton affinity (kJ/mol) |
| --- | --- | --- |
| [NH3+]CC=CC(=O)CC=O | N | 953.1 |
| NCC=CC(=[OH+])CC=O | O | 889.4 |